Calculated conformers of CC(C)[SiH2]C[N+](=O)[O-] (isolated molecules, atoms numbered as in the SMILES, hydrogens last, machine-learned potential, ±0.1 kcal/mol)

conformer: shape, ΔE (kcal/mol)
1: C1-C2-Si4-C5 178°; C2-Si4-C5-N6 -57°; Si4-C5-N6-O7 -91°, 0.00
2: C1-C2-Si4-C5 -51°; C2-Si4-C5-N6 -54°; Si4-C5-N6-O7 -77°, 0.18
3: C1-C2-Si4-C5 166°; C2-Si4-C5-N6 50°; Si4-C5-N6-O7 -101°, 0.54
4: C1-C2-Si4-C5 176°; C2-Si4-C5-N6 -178°; Si4-C5-N6-O7 -90°, 1.29
5: C1-C2-Si4-C5 -62°; C2-Si4-C5-N6 -180°; Si4-C5-N6-O7 -89°, 1.31

19
CC(C)[SiH2]C[N+](=O)[O-] conformer 1, 0.00 kcal/mol
C -1.662 0.288 -1.660
C -0.795 0.346 -0.399
C -1.585 -0.095 0.835
Si 0.741 -0.691 -0.624
C 1.867 -0.577 0.905
N 2.219 0.836 1.174
O 3.234 1.276 0.657
O 1.440 1.486 1.858
H -1.127 0.642 -2.541
H -2.552 0.907 -1.537
H -1.998 -0.731 -1.858
H -0.467 1.379 -0.248
H -1.008 0.034 1.750
H -1.881 -1.143 0.757
H -2.497 0.495 0.934
H 0.393 -2.123 -0.741
H 1.528 -0.270 -1.798
H 2.798 -1.114 0.746
H 1.352 -0.946 1.788

19
CC(C)[SiH2]C[N+](=O)[O-] conformer 2, 0.18 kcal/mol
C -1.011 1.064 1.213
C -0.227 1.224 -0.093
C 1.273 1.376 0.177
Si -0.606 -0.152 -1.301
C -0.441 -1.871 -0.502
N 0.885 -2.050 0.136
O 1.834 -2.278 -0.599
O 0.955 -1.916 1.350
H -2.084 0.971 1.039
H -0.677 0.181 1.759
H -0.853 1.929 1.858
H -0.575 2.135 -0.593
H 1.677 0.504 0.693
H 1.840 1.514 -0.743
H 1.454 2.241 0.816
H -2.017 -0.105 -1.740
H 0.285 -0.107 -2.476
H -0.525 -2.637 -1.269
H -1.186 -2.021 0.273

19
CC(C)[SiH2]C[N+](=O)[O-] conformer 3, 0.54 kcal/mol
C -0.341 0.430 -2.338
C 0.058 0.520 -0.860
C -0.923 1.416 -0.097
Si 0.153 -1.202 -0.140
C 1.047 -1.252 1.539
N 0.504 -0.243 2.475
O 1.136 0.794 2.621
O -0.567 -0.492 3.009
H 0.366 -0.161 -2.920
H -1.328 -0.024 -2.446
H -0.390 1.427 -2.779
H 1.059 0.959 -0.795
H -1.927 0.990 -0.110
H -0.634 1.567 0.942
H -0.976 2.399 -0.569
H -1.200 -1.766 0.035
H 0.957 -2.100 -0.996
H 2.106 -1.038 1.425
H 0.899 -2.224 2.003

19
CC(C)[SiH2]C[N+](=O)[O-] conformer 4, 1.29 kcal/mol
C 1.304 0.189 2.098
C 1.030 0.138 0.592
C 1.604 -1.142 -0.019
Si -0.806 0.298 0.270
C -1.097 0.351 -1.607
N -2.536 0.525 -1.913
O -3.211 -0.486 -2.038
O -2.962 1.669 -1.981
H 0.830 -0.652 2.608
H 0.932 1.108 2.550
H 2.376 0.128 2.293
H 1.517 0.999 0.124
H 2.671 -1.221 0.190
H 1.120 -2.025 0.402
H 1.477 -1.178 -1.102
H -1.532 -0.867 0.812
H -1.351 1.543 0.843
H -0.578 1.200 -2.046
H -0.786 -0.578 -2.077